Tautomeric equilibria, computed (gas phase, 298.15 K, ±0.6 kcal/mol)

tautomer A: tautomer B | ΔH (A to B) (kcal/mol) | ΔG (A to B) (kcal/mol)
N=c1[nH]cccc1S: Nc1ncccc1S | -14.0 | -14.2
NC1=NC=CCC1=S: Nc1ncccc1S | -24.9 | -24.5
N=C1NC=CCC1=S: Nc1ncccc1S | -28.8 | -28.1
OC(O)=Cc1ccccn1: O=C(O)Cc1ccccn1 | -9.8 | -10.4
O=C(O)C=C1C=CC=CN1: O=C(O)Cc1ccccn1 | -5.2 | -5.6
OC(O)=Cc1cccnc1-c1ccccc1: O=C(O)Cc1cccnc1-c1ccccc1 | -20.6 | -20.9
OB(O)c1ncccc1C=C(O)O: O=C(O)Cc1cccnc1B(O)O | -22.0 | -21.8
OC(O)=Cc1cccnc1C1CCC1: O=C(O)Cc1cccnc1C1CCC1 | -21.4 | -21.2
O=C(O)Cc1cccnc1C=C(O)O: O=C(O)Cc1cccnc1CC(=O)O | -9.8 | -10.3
O=C(O)Cc1ncccc1C=C(O)O: O=C(O)Cc1cccnc1CC(=O)O | -19.0 | -19.3
O=C(O)C=C1NC=CC=C1CC(=O)O: O=C(O)Cc1cccnc1CC(=O)O | -4.6 | -5.0
OC(O)=Cc1cccnc1C=C(O)O: O=C(O)Cc1cccnc1CC(=O)O | -31.2 | -31.6